## Enthalpies of homolysis (calculated, gas phase, 298.15 K, machine-learned potential, ±3 kJ/mol)

### CC(C)(C)c1cccc(S(=O)(=O)NCF)c1

bond: radicals formed | enthalpy of homolysis (kJ/mol)
C-H: CC(C)(C)c1cc[c]c(S(=O)(=O)NCF)c1 + [H] | 480
C-H: CC(C)(C)c1[c]c(S(=O)(=O)NCF)ccc1 + [H] | 473
C-H: CC(C)(C)c1c[c]cc(S(=O)(=O)NCF)c1 + [H] | 472
C-F: [CH2]NS(=O)(=O)c1cccc(C(C)(C)C)c1 + [F] | 468
C-H: CC(C)(C)c1[c]ccc(S(=O)(=O)NCF)c1 + [H] | 467
N-H: CC(C)(C)c1cccc(S(=O)(=O)[N]CF)c1 + [H] | 440
C-H: [CH2]C(C)(C)c1cccc(S(=O)(=O)NCF)c1 + [H] | 429
C-H: CC(C)(C)c1cccc(S(=O)(=O)N[CH]F)c1 + [H] | 418
C-C: C[C](C)C + O=S(=O)(NCF)c1c[c]ccc1 | 418
C-N: CC(C)(C)c1cccc(S([NH])(=O)=O)c1 + [CH2]F | 399
C-S: CC(C)(C)c1c[c]ccc1 + O=[S](=O)NCF | 362
C-C: [CH3] + C[C](C)c1cccc(S(=O)(=O)NCF)c1 | 319
N-S: CC(C)(C)c1cccc([S](=O)=O)c1 + [NH]CF | 309

### CC(C)(C)c1cccc(S(=O)(=O)NCO)c1

C-H: CC(C)(C)c1cc[c]c(S(=O)(=O)NCO)c1 + [H] | 481
C-H: CC(C)(C)c1[c]c(S(=O)(=O)NCO)ccc1 + [H] | 473
C-H: CC(C)(C)c1c[c]cc(S(=O)(=O)NCO)c1 + [H] | 472
C-H: CC(C)(C)c1[c]ccc(S(=O)(=O)NCO)c1 + [H] | 468
O-H: CC(C)(C)c1cccc(S(=O)(=O)NC[O])c1 + [H] | 450
N-H: CC(C)(C)c1cccc(S(=O)(=O)[N]CO)c1 + [H] | 440
C-H: [CH2]C(C)(C)c1cccc(S(=O)(=O)NCO)c1 + [H] | 427
C-C: C[C](C)C + O=S(=O)(NCO)c1c[c]ccc1 | 417
C-O: [CH2]NS(=O)(=O)c1cccc(C(C)(C)C)c1 + [OH] | 398
C-H: CC(C)(C)c1cccc(S(=O)(=O)N[CH]O)c1 + [H] | 397
C-N: CC(C)(C)c1cccc(S([NH])(=O)=O)c1 + [CH2]O | 385
C-S: CC(C)(C)c1c[c]ccc1 + O=[S](=O)NCO | 367
C-C: [CH3] + C[C](C)c1cccc(S(=O)(=O)NCO)c1 | 318
N-S: CC(C)(C)c1cccc([S](=O)=O)c1 + [NH]CO | 317